# Reaction thermochemistry, calculated (isolated molecules, 298.15 K, from a machine-learned potential, ±4 kJ/mol)

reaction	type	ΔH (kJ/mol)	Gibbs energy of reaction (kJ/mol)
C=CC(O)=CC(=O)Cc1ccc(C(F)(F)F)cc1Cl + hydrogen chloride (Cl) = C=CC(O)=CC(=O)Cc1ccc(C(F)(F)F)cc1 + chlorine (ClCl)	reverse of the chlorination of the aromatic ring	121	117
C=CC(O)CC(=O)Cc1ccc(C(F)(F)F)cc1 = C=CC(O)=CC(=O)Cc1ccc(C(F)(F)F)cc1 + hydrogen ([H][H])	reverse of the hydrogenation of the C=C bond	42	6
O=C(Cc1ccc(C(F)(F)F)cc1)C1CCCC=C1O = C=CC(O)=CC(=O)Cc1ccc(C(F)(F)F)cc1 + ethylene (C=C)	reverse of the Diels-Alder reaction with ethylene	118	60
O=C(C=C(O)C(Br)CBr)Cc1ccc(C(F)(F)F)cc1 = C=CC(O)=CC(=O)Cc1ccc(C(F)(F)F)cc1 + bromine (BrBr)	reverse of the addition of bromine to the C=C bond	99	49
O=C(C=C(O)CCCl)Cc1ccc(C(F)(F)F)cc1 = C=CC(O)=CC(=O)Cc1ccc(C(F)(F)F)cc1 + hydrogen chloride (Cl)	reverse of the addition of hydrogen chloride to the C=C bond	52	6
CCC(O)=CC(=O)Cc1ccc(C(F)(F)F)cc1 = C=CC(O)=CC(=O)Cc1ccc(C(F)(F)F)cc1 + hydrogen ([H][H])	reverse of the hydrogenation of the C=C bond	120	84
C=CC(O)=CC(=O)Cc1ccc(C(F)(F)F)c(Cl)c1 + hydrogen chloride (Cl) = C=CC(O)=CC(=O)Cc1ccc(C(F)(F)F)cc1 + chlorine (ClCl)	reverse of the chlorination of the aromatic ring	109	105
C=CC(O)C(O)C(=O)Cc1ccc(C(F)(F)F)cc1 = C=CC(O)=CC(=O)Cc1ccc(C(F)(F)F)cc1 + water (O)	reverse of the addition of water to the C=C bond	-35	-82